Acidities (calculated, gas phase, 298.15 K, ±0.5 kcal/mol)

**COc1cnn[nH]1**

ion formed: atom | deprotonation enthalpy (kcal/mol)
COc1cnn[n-]1: N | 339.6

**CC(=O)NC(SC1CCCCNCC1)C1(CN(C)C)CCCN1**

CC(=O)[N-]C(SC1CCCCNCC1)C1(CN(C)C)CCCN1: N | 346.3
[CH2-]C(=O)NC(SC1CCCCNCC1)C1(CN(C)C)CCCN1: C | 363.5
CC(=O)NC(SC1CCCCNCC1)C1(CN(C)C)CCC[N-]1: N | 370.9
CC(=O)NC(SC1CCCC[N-]CC1)C1(CN(C)C)CCCN1: N | 375.9

**CCNC(=O)c1cccc(N)c1**

CC[N-]C(=O)c1cccc(N)c1: N | 354.7
CCNC(=O)c1cccc([NH-])c1: N | 360.9

**CSCC(=O)N(C)Cc1ccccc1**

CS[CH-]C(=O)N(C)Cc1ccccc1: C | 360.7

**CS(=O)(=O)C1CCCC1C(N)=O**

CS(=O)(=O)C1CCCC1C([NH-])=O: N | 348.2
[CH2-]S(=O)(=O)C1CCCC1C(N)=O: C | 355.8
CS(=O)(=O)C1CCC[C-]1C(N)=O: C | 356.3
CS(=O)(=O)[C-]1CCCC1C(N)=O: C | 359.5

**NC(=O)C#[N+][O-]**

[NH-]C(=O)C#[N+][O-]: N | 338.6

**Nc1ccc(C=CC2CC2CCl)cc1**

[NH-]c1ccc(C=CC2CC2CCl)cc1: N | 358.4

**O=C(O)C1CC(Cl)OC1=O**

O=C(O)[C-]1CC(Cl)OC1=O: C | 325.2
O=C([O-])C1CC(Cl)OC1=O: O | 327.9

**CC(=O)NC1CCC=C1S(C)(=O)=O**

CC(=O)[N-]C1CCC=C1S(C)(=O)=O: N | 347.2
[CH2-]S(=O)(=O)C1=CCCC1NC(C)=O: C | 355.5
[CH2-]C(=O)NC1CCC=C1S(C)(=O)=O: C | 364.7

**COc1c[nH]c(C(N)=O)n1**

COc1c[n-]c(C(N)=O)n1: N | 342.3
COc1c[nH]c(C([NH-])=O)n1: N | 355.9